Calculated positions (Å) and forces (kcal/mol/Å, ±0.2), distorted molecules. Atoms in the order of the SMILES, hydrogens last

CS(=O)(=O)[C@H](F)CC(=O)O:

Energy above the relaxed shape: 187.9 kcal/mol

atom	x (Å)	y (Å)	z (Å)	Fx (kcal/mol/Å)	Fy (kcal/mol/Å)	Fz (kcal/mol/Å)
C1	-2.771	0.061	0.660	-32.1	-457.9	-374.2
S2	-1.179	-0.916	0.474	20.7	226.1	382.6
O3	-1.150	-1.969	-0.274	-11.6	-244.7	-214.1
O4	-0.704	-1.226	2.002	-37.8	38.0	-126.2
C5	-0.052	0.338	0.142	33.6	-40.1	-158.9
F6	-0.552	0.935	-1.342	16.4	-31.5	59.5
C7	1.392	-0.140	-0.152	-169.2	-71.1	-10.5
C8	2.225	0.886	-0.526	53.9	18.6	16.9
O9	1.970	2.010	-0.208	34.1	26.2	-21.1
O10	3.289	0.274	-1.121	86.6	143.6	-6.6
H11	-2.917	0.006	-0.492	-2.6	53.9	38.6
H12	-3.354	-1.026	0.648	10.8	69.5	44.0
H13	-2.655	0.690	1.210	32.9	300.0	262.0
H14	-0.298	1.155	0.623	-12.3	90.2	68.3
H15	1.188	-0.794	-1.004	7.6	-1.5	-5.5
H16	1.446	-0.843	0.610	44.9	-22.3	43.8
H17	4.073	1.211	-1.193	-75.8	-97.0	1.4

O=C(CBr)O/N=C/c1ccc(F)cc1:

Energy above the relaxed shape: 247.6 kcal/mol

atom	x (Å)	y (Å)	z (Å)	Fx (kcal/mol/Å)	Fy (kcal/mol/Å)	Fz (kcal/mol/Å)
O1	0.369	-3.689	-0.441	96.9	34.5	150.0
C2	0.997	-3.237	0.721	-143.9	-43.5	-199.0
C3	1.640	-4.005	1.738	-88.5	-114.5	2.8
Br4	3.395	-3.704	1.659	85.5	3.9	-0.1
O5	0.778	-1.982	1.016	36.1	-31.2	43.1
N6	0.113	-1.287	0.051	22.3	183.2	77.7
C7	0.304	0.062	0.688	-100.5	-9.9	-140.5
C8	-0.432	1.362	-0.128	53.6	-289.0	-54.2
C9	-0.444	2.541	0.344	48.5	128.3	120.9
C10	-0.845	3.651	-0.223	-51.5	-316.7	-207.2
C11	-1.462	3.156	-1.797	80.2	45.7	207.2
F12	-1.823	4.240	-2.304	-45.0	59.1	-82.8
C13	-1.397	1.899	-2.161	-30.9	-0.6	-145.3
C14	-0.774	0.912	-1.382	-12.2	306.9	89.2
H15	1.254	-3.692	2.698	-1.6	-4.6	5.1
H16	1.215	-5.263	1.481	39.0	88.7	21.6
H17	0.687	0.498	1.580	21.6	-27.4	26.5
H18	0.107	2.636	1.255	1.7	4.0	25.9
H19	-0.923	4.518	-0.091	-17.0	288.8	59.8
H20	-1.772	1.875	-3.411	24.7	-19.0	85.3
H21	-0.910	0.094	-1.679	-19.0	-286.6	-86.3

O=C(O)/C=C\C(=O)CC1CCC1:

Energy above the relaxed shape: 44.8 kcal/mol

atom	x (Å)	y (Å)	z (Å)	Fx (kcal/mol/Å)	Fy (kcal/mol/Å)	Fz (kcal/mol/Å)
O1	4.630	2.536	-1.349	-121.8	-83.6	41.5
C2	3.516	1.666	-1.041	225.3	233.3	-20.9
O3	3.506	0.667	-1.730	-44.6	-105.8	-37.5
C4	2.753	2.241	-0.009	-41.5	-13.2	24.4
C5	1.629	1.705	0.496	-16.7	0.8	14.0
C6	0.929	0.446	0.139	-0.2	6.6	4.4
O7	1.335	-0.339	-0.706	5.2	-0.3	-4.2
C8	-0.341	0.176	0.899	-0.3	0.1	0.7
C9	-1.068	-1.068	0.454	-0.3	0.0	0.1
C10	-1.772	-1.073	-0.921	-0.2	-0.3	0.5
C11	-2.910	-1.896	-0.278	-0.5	0.6	-0.4
C12	-2.436	-1.383	1.099	0.4	0.2	-0.1
H13	2.704	0.208	-1.394	-11.9	-32.1	-12.8
H14	3.080	3.182	0.411	7.8	-4.3	-9.4
H15	1.145	2.265	1.286	-1.7	-0.8	0.5
H16	-0.078	0.128	1.963	0.0	0.0	-0.7
H17	-0.983	1.059	0.798	0.5	-0.4	0.0
H18	-0.408	-1.932	0.528	0.0	-0.3	0.1
H19	-2.113	-0.069	-1.182	-0.1	0.1	-0.1
H20	-1.233	-1.497	-1.763	0.2	-0.1	-0.4
H21	-3.932	-1.676	-0.578	0.4	0.0	0.1
H22	-2.730	-2.964	-0.384	0.1	-0.3	0.0
H23	-2.954	-0.462	1.371	0.0	-0.1	0.0
H24	-2.457	-2.067	1.944	-0.1	-0.1	0.1

CSC/C(=N/O)OC(C)=O:

Energy above the relaxed shape: 87.7 kcal/mol

atom	x (Å)	y (Å)	z (Å)	Fx (kcal/mol/Å)	Fy (kcal/mol/Å)	Fz (kcal/mol/Å)
C1	1.866	1.219	-1.362	134.5	67.6	59.3
S2	0.359	1.002	-2.082	-37.8	27.8	-10.6
C3	-0.012	-0.694	-1.745	118.1	-20.5	-8.7
C4	-0.135	-1.186	-0.390	-41.7	88.0	31.7
N5	0.812	-1.854	0.091	18.6	-49.4	56.6
O6	0.567	-2.124	1.507	-49.8	44.3	-32.1
O7	-1.137	-0.442	0.235	-6.2	-63.3	22.6
C8	-0.943	0.343	1.492	154.9	6.0	-185.3
C9	-2.247	0.697	1.790	29.2	186.8	26.4
O10	0.172	0.863	1.421	-60.6	-17.7	70.7
H11	2.824	0.805	-1.790	-31.6	-17.3	-2.9
H12	2.325	2.351	-1.460	-46.9	-48.9	4.4
H13	1.969	1.042	-0.230	-14.7	2.2	-37.7
H14	0.903	-1.222	-2.126	-25.0	0.6	-4.9
H15	-0.774	-0.767	-2.389	-74.0	-29.8	-45.3
H16	1.230	-2.641	1.906	40.0	-21.1	-9.0
H17	-2.036	1.527	2.516	-25.3	-15.8	-0.5
H18	-2.828	1.149	0.996	10.3	-9.1	-10.5
H19	-2.659	-0.054	2.180	-92.0	-130.4	75.8

FC(F)(F)c1ccc([C@H]2C[C@H]2c2ccco2)cc1:

Energy above the relaxed shape: 120.9 kcal/mol

atom	x (Å)	y (Å)	z (Å)	Fx (kcal/mol/Å)	Fy (kcal/mol/Å)	Fz (kcal/mol/Å)
F1	1.553	-0.047	4.328	28.6	33.5	-10.0
C2	1.134	1.135	3.839	-83.4	22.6	-7.8
F3	0.263	1.608	4.813	25.2	-5.3	-7.7
F4	1.985	2.178	3.603	11.2	-47.3	28.5
C5	0.307	0.953	2.577	10.2	12.7	-68.4
C6	-0.309	-0.385	2.192	48.8	107.6	46.3
C7	-0.914	-0.438	1.005	-31.3	-48.0	-19.5
C8	-0.972	0.580	0.026	5.9	-16.0	85.4
C9	-1.820	0.437	-1.043	-77.5	-30.6	-214.2
C10	-1.262	0.974	-2.555	1.9	-73.3	82.9
C11	-1.358	-0.651	-2.196	-14.4	201.5	39.7
C12	-0.121	-1.121	-1.916	58.7	-123.8	-2.6
C13	1.139	-0.902	-2.177	167.2	63.3	-27.5
C14	2.091	-2.087	-1.736	-109.7	11.7	12.8
C15	1.086	-3.007	-1.287	30.9	86.0	-44.4
O16	-0.221	-2.467	-1.511	47.6	-33.9	38.8
C17	-0.441	1.758	0.305	84.0	88.4	93.4
C18	0.302	2.092	1.639	-86.3	-182.6	-42.0
H19	-0.301	-1.107	2.975	-2.4	-16.5	-0.8
H20	-1.463	-1.363	0.799	6.2	6.8	-5.4
H21	-2.956	0.438	-1.151	37.6	7.1	31.5
H22	-1.913	1.337	-3.326	-6.6	4.8	3.2
H23	-0.246	1.393	-2.423	-19.4	-8.0	-12.4
H24	-1.999	-1.200	-2.731	-57.9	-44.0	-35.6
H25	1.685	0.127	-2.664	-46.3	-70.3	35.1
H26	3.207	-2.093	-1.664	-34.4	-2.5	-4.0
H27	1.241	-3.951	-0.819	-15.1	-11.1	1.7
H28	-0.432	2.577	-0.383	-7.9	5.0	-10.3
H29	0.673	3.009	1.828	28.7	62.2	13.2

C=C(CO/C=C/CC(C)=O)c1ccc(Cl)cc1:

Energy above the relaxed shape: 157.0 kcal/mol

atom	x (Å)	y (Å)	z (Å)	Fx (kcal/mol/Å)	Fy (kcal/mol/Å)	Fz (kcal/mol/Å)
C1	2.106	2.431	0.622	83.6	-83.5	31.1
C2	0.996	1.954	0.172	-119.4	-67.6	16.7
C3	0.577	0.385	0.680	-141.5	181.8	-24.0
O4	0.278	-0.336	-0.404	-22.0	1.2	-44.9
C5	-0.253	-1.520	-0.201	-6.9	-125.7	-29.4
C6	-0.314	-2.254	0.968	-31.0	-17.2	-209.2
C7	-0.611	-3.672	1.015	-100.8	-5.7	14.8
C8	0.493	-4.464	1.500	3.6	-44.0	186.4
C9	1.553	-4.887	0.664	-8.4	-69.7	-51.1
O10	0.500	-4.832	2.764	-2.7	33.8	-108.5
C11	-0.146	2.767	-0.504	24.7	-110.8	40.6
C12	-1.515	2.287	-0.319	38.3	76.3	-42.4
C13	-2.467	2.970	-1.007	272.9	103.7	-33.9
C14	-1.930	4.199	-1.862	-128.2	-117.7	56.5
Cl15	-3.171	4.825	-2.764	-32.4	36.6	-27.3
C16	-0.680	4.329	-2.110	126.9	104.2	-95.7
C17	0.252	3.574	-1.494	63.4	2.6	50.8
H18	2.866	1.589	1.044	-36.9	59.1	-17.5
H19	2.444	3.366	0.356	19.8	46.5	-1.4
H20	-0.350	0.539	1.495	44.8	-12.9	-50.1
H21	1.288	0.051	1.200	137.0	-65.2	90.6
H22	-0.440	-2.149	-1.206	6.6	44.8	49.1
H23	-0.063	-1.745	1.701	50.2	88.8	172.4
H24	-1.124	-4.105	0.158	19.8	7.5	-23.2
H25	-1.531	-3.776	1.675	34.0	-4.3	4.8
H26	1.754	-4.185	-0.082	17.4	31.0	-24.7
H27	0.920	-5.655	0.023	37.3	16.1	22.2
H28	2.450	-5.344	1.116	-19.2	6.9	-2.7
H29	-1.706	1.565	0.376	-13.6	-43.1	32.7
H30	-3.369	2.852	-0.999	-229.7	-33.1	3.7
H31	-0.095	5.114	-2.824	-57.6	-35.2	30.4
H32	1.354	3.793	-1.490	-30.3	-5.1	-16.9